Relaxed molecules: computed positions (Å); atoms in no particular order

{"atoms": ["O", "H", "H", "C", "C", "C", "O", "C", "H", "H", "H", "C", "N", "C", "O", "O", "H", "O", "C", "H", "H", "H"],
 "positions": [[-0.63, -2.06, 1.47], [-1.41, 0.77, 2.14], [-1.78, 1.1, -3.52], [0.11, 0.48, -2.75], [-1.03, -0.07, 2.73], [-0.24, -0.97, 1.81], [0.83, -0.9, -1.01], [-1.13, 0.93, -2.68], [-1.86, -0.62, 3.16], [1.81, -0.56, 2.19], [-0.39, 0.34, 3.51], [1.05, 0.27, -1.6], [-1.76, 1.26, -1.41], [1.65, -1.17, 0.15], [-1.09, 1.22, -0.39], [-2.94, 1.57, -1.47], [0.52, 0.27, -3.73], [1.92, 1.05, -1.33], [1.11, -0.43, 1.35], [1.04, 0.64, 1.16], [1.57, -2.24, 0.29], [2.67, -0.88, -0.07]]}

Bonds of each atom but hydrogen, with their lengths:
O1: C6 1.21
C4: C8 1.32, C12 1.50, H17 1.08
C5: H2 1.09, C6 1.51, H9 1.08, H11 1.09
C6: O1 1.21, C5 1.51, C19 1.53
O7: C12 1.33, C14 1.45
C8: H3 1.08, C4 1.32, N13 1.46
C12: C4 1.50, O7 1.33, O18 1.20
N13: C8 1.46, O15 1.22, O16 1.22
C14: O7 1.45, C19 1.51, H21 1.08, H22 1.08
O15: N13 1.22
O16: N13 1.22
O18: C12 1.20
C19: C6 1.53, H10 1.10, C14 1.51, H20 1.09

Double bonds: O1=C6, C4=C8, C12=O18, N13=O16

SMILES: CC(=O)CCOC(=O)/C=C\[N+](=O)[O-]

Atoms in the order of the SMILES: C5, C6, O1, C19, C14, O7, C12, O18, C4, C8, N13, O16, O15

---

{"atoms": ["H", "H", "C", "S", "H", "H", "H", "C", "C", "Br", "C", "O", "H", "O", "H"],
 "positions": [[-1.39, -2.6, 1.26], [2.41, 1.02, 0.94], [0.76, 0.51, -0.32], [-1.48, -0.28, 0.9], [-0.35, -0.41, -2.06], [-1.08, 1.64, -0.4], [0.81, 1.42, 1.64], [1.41, 1.36, 0.74], [-0.96, -1.96, 0.5], [1.54, 3.17, 0.03], [-0.74, 0.61, -0.51], [1.4, -0.26, -1.0], [-1.35, -2.24, -0.47], [-1.11, 0.1, -1.75], [0.13, -2.07, 0.52]]}

Bonds of each atom but hydrogen, with their lengths:
C3: C8 1.51, C11 1.52, O12 1.21
S4: C9 1.80, C11 1.82
C8: H2 1.07, C3 1.51, H7 1.08, Br10 1.95
C9: H1 1.08, S4 1.80, H13 1.08, H15 1.10
Br10: C8 1.95
C11: C3 1.52, S4 1.82, H6 1.09, O14 1.39
O12: C3 1.21
O14: H5 0.97, C11 1.39

Double bond: C3=O12

SMILES: CS[C@H](O)C(=O)CBr

Atoms in the order of the SMILES: C9, S4, C11, O14, C3, O12, C8, Br10

---

{"atoms": ["N", "C", "C", "H", "H", "H", "H", "H", "H", "C", "C", "C", "C", "C", "H", "H", "S", "N", "C"],
 "positions": [[-0.87, 0.61, 1.35], [0.0, 1.22, -0.82], [0.68, 2.18, -2.83], [1.1, 0.07, -2.29], [0.43, -3.56, 1.54], [1.14, 2.22, -3.8], [0.75, -1.65, -0.43], [0.41, -2.81, 3.13], [-1.32, -0.48, 3.0], [-0.21, 0.26, 0.25], [0.21, -1.09, 0.31], [0.04, 3.23, -2.24], [-0.24, -1.55, 1.53], [-0.12, -2.88, 2.19], [-1.1, -3.32, 2.38], [-0.09, 4.23, -2.63], [-0.58, 2.83, -0.7], [-0.87, -0.5, 2.11], [0.65, 1.02, -2.01]]}

Bonds of each atom but hydrogen, with their lengths:
N1: C10 1.33, N18 1.35
C2: C10 1.45, S17 1.72, C19 1.37
C3: H6 1.07, C12 1.36, C19 1.42
C10: N1 1.33, C2 1.45, C11 1.42
C11: H7 1.07, C10 1.42, C13 1.38
C12: C3 1.36, H16 1.08, S17 1.71
C13: C11 1.38, C14 1.49, N18 1.35
C14: H5 1.09, H8 1.08, C13 1.49, H15 1.09
S17: C2 1.72, C12 1.71
N18: N1 1.35, H9 1.00, C13 1.35
C19: C2 1.37, C3 1.42, H4 1.09

Aromatic bonds: N1:C10, N1:N18, C2:S17, C2:C19, C3:C12, C3:C19, C10:C11, C11:C13, C12:S17, C13:N18

SMILES: Cc1cc(-c2cccs2)n[nH]1

Atoms in the order of the SMILES: C14, C13, C11, C10, C2, C19, C3, C12, S17, N1, N18

---

{"atoms": ["H", "C", "C", "H", "H", "O", "N", "C", "C", "H", "H", "H", "H", "C", "H", "O", "C", "C", "C", "H"],
 "positions": [[3.49, 0.47, -1.94], [0.76, 0.27, -0.9], [-3.0, 0.79, 2.28], [0.2, -0.43, 1.08], [-4.82, 0.15, 3.11], [3.29, -2.48, -1.53], [1.87, -0.36, -0.94], [2.67, -0.23, -2.14], [-3.96, 0.77, 3.37], [-3.51, 0.36, 4.28], [2.78, -2.08, -0.8], [0.42, 0.89, -1.74], [2.12, 0.14, -3.01], [-1.29, 0.84, 0.28], [-1.58, 1.45, -0.57], [3.86, -1.74, -3.55], [3.33, -1.55, -2.5], [-0.12, 0.18, 0.25], [-2.2, 0.8, 1.37], [-4.32, 1.77, 3.59]]}

Bonds of each atom but hydrogen, with their lengths:
C2: N7 1.28, H12 1.10, C18 1.45
C3: C9 1.45, C19 1.21
O6: H11 0.98, C17 1.34
N7: C2 1.28, C8 1.45
C8: H1 1.10, N7 1.45, H13 1.09, C17 1.52
C9: C3 1.45, H5 1.09, H10 1.09, H20 1.09
C14: H15 1.09, C18 1.34, C19 1.42
O16: C17 1.19
C17: O6 1.34, C8 1.52, O16 1.19
C18: C2 1.45, H4 1.08, C14 1.34
C19: C3 1.21, C14 1.42

Double bonds: C2=N7, C14=C18, O16=C17
Triple bond: C3#C19

SMILES: CC#C/C=C/C=N/CC(=O)O

Atoms in the order of the SMILES: C9, C3, C19, C14, C18, C2, N7, C8, C17, O16, O6